Computed tautomers (isolated molecules, 298.15 K, from a machine-learned potential, ±2 kJ/mol):

tautomer A	tautomer B	ΔH (A to B) (kJ/mol)	ΔG (A to B) (kJ/mol)	B at equilibrium (%)
CCN1CCC(S(C)(=O)=O)C=C1O	CCN1CCC(S(C)(=O)=O)CC1=O	-89.8	-91.7	>99